Calculated positions (Å) and forces (eV/Å, ±0.009), distorted molecules. Atoms in the order of the SMILES, hydrogens last

## C#CC/C=N/OC(=O)CCCO

Energy above the relaxed shape: 0.616 eV

atom x y z Fx Fy Fz
C1 -2.751 -3.408 3.033 0.930 -3.782 2.993
C2 -2.987 -2.489 2.291 -0.024 0.090 -0.074
C3 -3.243 -1.356 1.402 -0.019 -0.001 -0.001
C4 -2.062 -0.438 1.342 -0.004 0.013 0.054
N5 -1.579 -0.158 0.200 0.023 0.008 -0.049
O6 -0.484 0.727 0.378 0.010 -0.008 -0.002
C7 0.109 1.072 -0.803 -0.025 -0.001 0.032
O8 -0.260 0.702 -1.882 -0.005 -0.005 -0.024
C9 1.305 1.943 -0.545 0.013 0.005 -0.004
C10 2.610 1.136 -0.604 -0.015 0.020 0.007
C11 2.724 0.265 -1.850 0.027 -0.002 -0.017
O12 2.441 0.978 -3.039 0.004 -0.007 0.013
H13 -2.511 -4.390 3.808 -0.903 3.689 -2.913
H14 -3.472 -1.701 0.395 0.000 0.002 0.000
H15 -4.108 -0.801 1.771 0.013 -0.004 -0.007
H16 -1.643 -0.033 2.259 -0.006 -0.007 -0.007
H17 1.318 2.697 -1.330 -0.004 -0.003 -0.003
H18 1.209 2.436 0.419 0.002 0.000 0.004
H19 3.434 1.849 -0.580 0.003 -0.004 -0.002
H20 2.698 0.502 0.280 0.002 -0.007 0.001
H21 2.067 -0.603 -1.763 -0.008 -0.003 -0.001
H22 3.745 -0.105 -1.938 -0.011 0.003 0.004
H23 1.481 1.011 -3.113 -0.001 0.004 -0.003

## C=C(C)CC(=O)O/N=C\Br

Energy above the relaxed shape: 1.454 eV

atom x y z Fx Fy Fz
C1 1.892 -1.143 0.164 1.160 0.121 -0.109
C2 0.692 -1.145 0.722 1.268 3.461 -0.632
C3 -0.175 -2.255 0.719 -4.027 -4.584 1.293
C4 0.194 0.211 1.226 -3.355 -1.935 3.412
C5 -1.013 0.732 0.454 0.352 -0.850 0.867
O6 -2.159 0.462 0.662 0.634 0.527 -0.693
O7 -0.505 1.566 -0.553 2.858 -1.926 2.900
N8 -1.400 1.992 -1.340 -3.483 3.168 -4.626
C9 -0.978 2.725 -2.340 -2.454 -1.195 1.195
Br10 0.786 2.992 -2.654 1.438 0.479 -0.445
H11 2.316 -2.041 -0.227 0.121 -0.524 -0.259
H12 2.547 -0.274 0.118 -0.381 -0.082 0.124
H13 -1.196 -2.126 0.175 1.655 0.287 1.034
H14 0.197 -3.232 0.264 0.146 1.515 0.479
H15 -0.471 -2.588 1.833 0.459 0.873 -2.225
H16 -0.271 0.013 2.395 1.272 0.642 -3.144
H17 0.883 0.998 1.296 1.393 0.612 -0.067
H18 -1.739 3.152 -3.043 0.945 -0.590 0.895

## C=CO[C@@H](/C=C\O)c1ccccc1

Energy above the relaxed shape: 4.279 eV

atom x y z Fx Fy Fz
C1 -2.528 0.742 1.388 9.976 -7.916 -5.281
C2 -2.575 -0.292 0.425 3.558 1.635 4.181
O3 -1.452 -1.202 0.201 -1.882 2.075 -0.554
C4 -0.108 -0.865 0.702 -1.123 0.766 -4.842
C5 0.708 -2.013 0.356 2.854 0.231 2.230
C6 0.418 -3.172 -0.159 -1.993 -4.535 -2.051
O7 -0.874 -3.731 -0.641 2.072 4.326 1.136
C8 0.522 0.404 0.134 -1.061 -0.263 -4.673
C9 0.372 0.578 -1.379 1.136 0.551 1.957
C10 1.048 1.707 -1.948 -4.005 -4.231 -2.089
C11 1.662 2.549 -1.098 1.794 4.377 -4.362
C12 1.777 2.430 0.193 1.724 0.050 6.662
C13 1.250 1.310 0.893 -1.249 0.482 -7.091
H14 -3.241 1.248 1.557 -9.928 6.302 2.051
H15 -1.597 1.248 1.615 0.223 -0.612 0.374
H16 -3.521 -0.579 0.088 -0.810 -1.122 -0.947
H17 -0.222 -0.678 1.653 -0.409 0.355 5.463
H18 1.753 -1.987 0.834 -1.495 0.161 -1.150
H19 1.154 -3.972 -0.324 -0.212 0.720 0.375
H20 -1.329 -2.822 -0.587 -0.230 -2.071 -0.234
H21 -0.206 -0.148 -2.031 0.788 0.938 1.180
H22 0.814 1.812 -3.077 1.077 0.416 2.078
H23 2.084 3.470 -1.604 -0.289 -1.027 0.885
H24 2.384 3.179 0.835 -1.177 -1.122 -1.404
H25 1.213 1.042 1.816 0.661 -0.488 6.107

## CC(C)(C)CSCc1ccccc1

Energy above the relaxed shape: 0.427 eV

atom x y z Fx Fy Fz
C1 -0.400 2.182 0.983 -0.187 2.093 0.195
C2 -1.054 1.022 1.642 -0.098 -1.259 0.640
C3 -2.514 0.954 1.237 -0.890 -0.200 0.436
C4 -0.955 1.102 3.159 1.518 2.432 0.313
C5 -0.388 -0.300 1.215 -0.403 1.139 -1.962
S6 1.345 -0.472 1.489 1.020 -0.081 0.060
C7 2.037 0.074 -0.108 0.521 -1.017 -0.440
C8 1.538 -0.745 -1.291 0.261 0.187 0.475
C9 1.859 -2.109 -1.408 0.342 0.520 1.568
C10 1.373 -2.868 -2.422 -0.959 1.429 -1.944
C11 0.584 -2.233 -3.450 0.543 -1.443 0.540
C12 0.278 -0.892 -3.346 0.025 -0.578 0.167
C13 0.753 -0.160 -2.260 -0.250 1.303 -0.023
H14 0.647 2.302 1.281 -0.115 -0.167 -0.137
H15 -0.921 3.128 1.327 0.521 -0.881 -0.477
H16 -0.482 2.144 -0.112 0.080 -0.054 0.252
H17 -2.589 0.894 0.155 -0.155 -0.060 -0.144
H18 -3.083 1.852 1.571 0.455 -0.551 -0.171
H19 -3.011 0.056 1.683 0.352 0.673 -0.380
H20 -1.410 2.071 3.500 0.452 -0.674 -0.243
H21 -1.492 0.348 3.681 -0.248 -0.959 0.249
H22 0.150 1.134 3.466 -1.594 -0.222 -0.244
H23 -0.589 -0.491 0.138 0.192 0.189 0.434
H24 -0.862 -1.092 1.699 -0.735 -1.381 1.066
H25 3.136 -0.070 -0.032 -0.637 0.142 0.213
H26 1.840 1.119 -0.258 -0.073 0.425 -0.094
H27 2.450 -2.552 -0.599 -0.149 0.065 -0.382
H28 1.652 -3.880 -2.510 0.093 -1.044 -0.098
H29 0.233 -2.856 -4.291 0.137 0.558 0.539
H30 -0.370 -0.442 -4.066 -0.156 0.317 -0.391
H31 0.516 0.924 -2.188 0.138 -0.900 -0.019

## CC(C)[C@@H](O)C(=O)C[S@](C)=O

Energy above the relaxed shape: 1.238 eV

atom x y z Fx Fy Fz
C1 0.559 3.042 0.382 -0.120 0.062 0.006
C2 -0.165 1.764 -0.023 0.240 0.029 0.073
C3 -1.008 1.228 1.126 0.002 0.016 0.013
C4 0.854 0.734 -0.520 -0.879 0.131 -0.483
O5 1.778 0.325 0.459 -0.360 -0.255 -0.335
C6 0.061 -0.447 -1.274 16.951 -1.196 9.673
O7 -0.864 -0.365 -1.797 -14.898 1.312 -8.454
C8 0.911 -1.791 -1.138 -0.920 -0.136 -0.281
S9 0.409 -2.767 0.312 0.118 0.019 -0.217
C10 -1.318 -2.981 -0.111 0.002 -0.015 -0.035
O11 0.441 -1.848 1.486 -0.025 0.083 0.066
H12 1.124 3.459 -0.451 0.006 -0.004 -0.007
H13 1.253 2.842 1.197 0.011 -0.015 0.010
H14 -0.156 3.794 0.717 0.018 0.022 0.012
H15 -0.822 1.975 -0.869 -0.019 0.042 -0.022
H16 -0.384 0.973 1.984 -0.014 -0.003 -0.020
H17 -1.723 1.984 1.447 -0.015 -0.005 0.010
H18 -1.567 0.337 0.842 0.001 -0.009 0.019
H19 1.449 1.207 -1.310 -0.017 -0.071 -0.019
H20 1.332 -0.294 1.062 -0.002 -0.028 -0.002
H21 1.985 -1.661 -1.033 -0.128 0.272 -0.047
H22 0.667 -2.386 -2.017 0.120 -0.230 -0.009
H23 -1.794 -2.015 -0.254 -0.035 -0.038 0.045
H24 -1.761 -3.512 0.728 -0.027 0.019 -0.010
H25 -1.387 -3.583 -1.016 -0.009 0.000 0.014

## C/C(=C/CC(=O)O)CC(=O)O

Energy above the relaxed shape: 5.178 eV

atom x y z Fx Fy Fz
C1 0.620 0.953 2.047 7.483 6.467 -0.740
C2 0.445 0.063 0.943 -10.755 4.765 5.223
C3 0.993 -0.652 0.139 11.312 -3.042 -2.629
C4 0.796 -1.602 -0.944 -3.435 0.468 2.813
C5 0.452 -0.940 -2.143 1.313 -1.102 -1.144
O6 -0.049 0.108 -2.255 -2.138 3.704 -0.271
O7 0.869 -1.616 -3.180 -0.783 0.869 -3.822
C8 -1.140 0.085 0.897 -3.946 -4.192 -0.972
C9 -2.001 1.312 0.518 4.035 1.663 -0.802
O10 -2.634 1.907 1.339 -0.808 -0.222 -0.926
O11 -1.564 1.906 -0.726 -0.919 -1.570 2.065
H12 0.326 0.889 3.039 -0.842 -1.575 1.513
H13 0.338 2.139 1.885 0.224 -3.015 -0.486
H14 1.965 1.206 2.104 -3.494 -0.884 0.218
H15 2.249 -0.416 0.438 -2.834 -1.147 -1.263
H16 -0.093 -2.192 -0.686 0.117 -0.335 -0.104
H17 1.561 -2.224 -1.143 2.640 -2.050 -0.069
H18 0.535 -1.009 -3.953 1.043 -1.843 1.595
H19 -1.483 -0.767 0.101 0.643 1.773 1.580
H20 -1.714 -0.294 1.874 1.833 0.781 -1.724
H21 -0.890 1.279 -1.084 -0.689 0.489 -0.052